**Geometry (calculated, isolated molecules, Å, at the energy minimum)**

30
C9H17NO3
H -2.0019 -1.4400 -0.9076
H -3.2911 1.1617 -2.0262
H -1.6070 -0.6724 -2.4518
O 2.5638 -1.5403 -0.6147
O -0.5612 -1.7795 1.6345
H 1.3642 -2.9665 2.4336
H -1.9877 -0.0497 1.2198
H 2.1005 -0.5168 2.4020
H -3.7252 0.3864 -0.5025
H -0.8201 2.7035 -1.0323
C 1.7784 -1.1804 1.5951
H 0.3748 1.4317 -1.3195
C 0.2767 -0.9468 1.4181
C -3.0490 1.1065 -0.9650
H 3.3690 0.8624 -0.7708
H 2.3323 1.3558 0.6027
H -0.8772 1.7530 -2.5193
H 3.9230 0.6673 0.9080
H -3.2395 2.0870 -0.5255
C 2.4829 -0.7534 0.2998
H 2.1494 -3.0568 1.0151
C -1.3697 -0.6934 -1.3878
C 3.0583 0.6293 0.2429
O 0.0380 0.3069 1.0061
C -1.3315 0.6605 0.7211
C -0.6717 1.7061 -1.4497
N 2.1117 -2.5507 1.8927
C -1.5919 0.6892 -0.7798
H -1.4664 1.6527 1.1498
H -0.3318 -1.0130 -1.2892
SMILES: CC(=O)[C@H](N)C(=O)OCC(C)(C)C

13
C4H5FO3
C -1.0842 1.1409 -0.0729
F -2.9247 0.0073 -0.8651
C -1.7254 -0.0118 -0.2516
H -1.5100 2.0707 -0.4152
H 1.9473 -0.7855 -1.8281
H 0.0775 -0.4402 1.6344
O 1.6374 -0.1191 -1.2013
H -1.4077 -1.0019 0.0321
C 0.7389 0.1375 0.9874
H 1.6080 0.4522 1.5618
O 0.1235 1.3129 0.5263
C 1.2297 -0.7841 -0.1141
O 1.2897 -1.9788 0.0064
SMILES: O=C(O)CO/C=C/F

20
C7H9ClO3
C 0.0383 0.2358 -2.2603
C 1.3960 1.1754 1.0277
C 0.8277 1.3909 2.4099
H 1.6027 1.6983 3.1036
H -1.8790 -0.1349 -1.4536
H -1.4463 -1.0893 -2.8803
C -1.1355 -2.0104 0.2068
O 0.8674 0.6049 -1.1876
C -0.6529 -1.8285 -1.0202
C -1.0859 -0.7126 -1.9250
H 2.0455 0.3031 0.9925
H -0.7978 -2.8295 0.8246
H -1.8726 -1.3389 0.6258
H 0.0283 2.1244 2.3956
Cl 0.1306 -0.1190 3.0597
C 0.3241 1.0406 -0.0202
H 2.0040 2.0385 0.7443
O 0.3362 0.6146 -3.3469
H 0.0966 -2.5070 -1.4112
O -0.8273 1.3437 0.1150
SMILES: C=CCC(=O)OC(=O)CCCl

23
C11H8N2OS
H 0.4851 3.3410 2.5019
C 0.0160 2.8456 1.6649
H -1.6817 1.0987 -1.3399
C -0.9564 3.5167 0.9195
H 1.6432 -1.2190 1.2945
C -1.2111 1.5909 -0.5022
C -0.2400 0.9140 0.2396
O -0.4668 -0.9971 -1.1798
N 0.0123 -2.2996 -1.3610
C 0.8832 -2.4860 -0.3974
N -1.6240 5.9396 1.5549
H 1.2764 -4.3976 -2.5175
C 1.0803 -4.9095 -1.5807
H 0.0112 -5.0488 -1.4528
C -1.5689 2.8866 -0.1647
C -1.3258 4.8570 1.2707
H -2.3197 3.4135 -0.7348
S 1.7600 -3.9726 -0.2020
H 1.5880 -5.8701 -1.5641
C 1.0079 -1.3397 0.4368
C 0.3696 1.5519 1.3233
H 1.1232 1.0353 1.9001
C 0.1381 -0.4507 -0.1094
SMILES: CSc1cc(-c2ccc(C#N)cc2)on1